Tautomers (calculated, gas phase, 298.15 K, ±0.02 eV)

| tautomer A | tautomer B | ΔH (A to B) (eV) | ΔG (A to B) (eV) |
| --- | --- | --- | --- |
| O=C(Nc1nnn[nH]1)c1ccnc(CCO)n1 | O=C(Nc1nn[nH]n1)c1ccnc(CCO)n1 | 0.191 | 0.175 |
| O=C(Nc1nnn[nH]1)c1ccnc(CCO)n1 | O=C(Nc1nnn[nH]1)C1=NC(=CCO)NC=C1 | 0.847 | 0.837 |
| O=C(Nc1nnn[nH]1)c1ccnc(CCO)n1 | OCCc1nccc(C(O)=Nc2nnn[nH]2)n1 | 0.414 | 0.427 |
| N#CC=CCC(N)=O | N#CC=CC=C(N)O | 0.676 | 0.671 |
| N#CC=CCC(N)=O | N#CC=CCC(=N)O | 0.544 | 0.549 |
| CSCC(C)C(=O)O | CSCC(C)=C(O)O | 0.906 | 0.910 |
| O=C(Nc1ccsc1)c1cccnn1 | OC(=Nc1ccsc1)c1cccnn1 | 0.479 | 0.490 |
| CC(N)C(=O)NC[N+](=O)[O-] | CC(N)C(O)=NC=[N+]([O-])O | 0.880 | 0.903 |
| CC(N)C(=O)NC[N+](=O)[O-] | CC(N)=C(O)NC[N+](=O)[O-] | 1.000 | 1.006 |
| CC(N)C(=O)NC[N+](=O)[O-] | CC(N)C(O)=NC[N+](=O)[O-] | 0.581 | 0.598 |
| CC(N)C(=O)NC[N+](=O)[O-] | CC(=N)C(O)NC=[N+]([O-])O | 1.236 | 1.241 |
| O=C1OC(C2CC2)CC1Cc1ccccc1 | OC1=C(Cc2ccccc2)CC(C2CC2)O1 | 1.067 | 1.019 |
| CCCNC(=O)C(CCC)C(=O)O | CCCNC(O)=C(CCC)C(=O)O | 0.347 | 0.349 |
| CCCNC(=O)C(CCC)C(=O)O | CCCNC(=O)C(CCC)=C(O)O | 0.402 | 0.424 |
| CCCNC(=O)C(CCC)C(=O)O | CCCN=C(O)C(CCC)=C(O)O | 1.070 | 1.088 |
| CCCNC(=O)C(CCC)C(=O)O | CCCN=C(O)C(CCC)C(=O)O | 0.609 | 0.588 |
| CCC(O)C(=O)OCCl | CC=C(O)C(O)OCCl | 0.910 | 0.896 |
| CCC(O)C(=O)OCCl | CCC(=O)C(O)OCCl | 0.423 | 0.409 |
| CCC(O)C(=O)OCCl | CCC(O)=C(O)OCCl | 1.062 | 1.040 |